# Computed conformers of C[Si](C)(C)[C@H]1CO[C@H](/C=N\O)C1 (isolated molecules, atoms numbered as in the SMILES, hydrogens last, ±0.4 kJ/mol)

conformer: shape | energy above the lowest (kJ/mol)
1: C1-Si2-C5-C6 -179°; O7-C8-C9-N10 169°; C9-N10-O11-H27 -178° | 0.00
2: C1-Si2-C5-C6 -64°; O7-C8-C9-N10 170°; C9-N10-O11-H27 -178° | 4.44